Calculated forces (±0.9 kJ/mol/Å), one bond to hydrogen stretched or pressed. Atoms in the order of the SMILES, hydrogens last

molecule,bond,relaxed length (Å),length (Å),"force on H, away from its neighbour (kJ/mol/Å)",energy above the relaxed shape (kJ/mol)
C=C(C)CO/C=C/S(C)(=O)=O,C6–H19,1.081,1.298,-410.9,54.2
C=CC/N=C\SC,C1–H9,1.080,1.188,-269.4,16.0